## Isomers, computed (isolated molecules, 298.15 K)

### C9H13NO3 (±1 kJ/mol)

isomer	ΔH relative to the lowest isomer listed (kJ/mol)
C=C(CO/C=C/[C@H]1CO1)NC(C)=O	0.7
C=C(CO/C=C\[C@H]1CO1)NC(C)=O	0.0

### C13H13NO2S (±1.1 kJ/mol)

isomer	ΔH relative to the lowest isomer listed (kJ/mol)
C=C[C@H](O/C=C/c1ccc(C#N)cc1)[S@](C)=O	8.3
C=C[C@H](O/C=C\c1ccc(C#N)cc1)[S@](C)=O	5.5
C=C[C@H](O/C=C/c1ccc(C#N)cc1)[S@@](C)=O	1.9
C=C[C@H](O/C=C\c1ccc(C#N)cc1)[S@@](C)=O	0.0

### C10H14BNO4S2 (±1.2 kJ/mol)

isomer	ΔH relative to the lowest isomer listed (kJ/mol)
C#CCOC(=O)[C@H]1SC[C@H]2[C@@H](CCN2B(O)O)S1	7.6
C#CCOC(=O)[C@H]1SC[C@@H]2[C@@H](CCN2B(O)O)S1	3.0
C#CCOC(=O)[C@H]1SC[C@H]2[C@H](CCN2B(O)O)S1	2.7
C#CCOC(=O)[C@H]1SC[C@@H]2[C@H](CCN2B(O)O)S1	0.0

### C8H13NO3 (±0.9 kJ/mol)

isomer	ΔH relative to the lowest isomer listed (kJ/mol)
COC(=O)N1CO[C@H]2CC[C@@H]2C1	38.5
COC(=O)N1CO[C@H]2CC[C@H]2C1	0.0

### C6H13BN2O3 (±0.9 kJ/mol)

isomer	ΔH relative to the lowest isomer listed (kJ/mol)
N[C@H](B(O)O/C=N/O)C1CCC1	2.1
N[C@H](B(O)O/C=N\O)C1CCC1	0.0

### C13H10N4O (±3 kJ/mol)

isomer	ΔH relative to the lowest isomer listed (kJ/mol)
CC(=O)N(C#Cc1ccccc1)c1nccnn1	374.6
c1cc(COc2ccc3nccnc3c2)cnn1	250.4
O[C@H](c1ccccn1)c1nncc2cnccc12	198.0
O=C(Cn1ccnn1)c1ccc2ccccc2n1	182.7
O=C(Cc1ncccn1)c1ccc2[nH]ncc2c1	130.3
O=C(Nc1cn[nH]c1)c1cc2ccccc2cn1	67.8
O=C(Nc1ccc2cnccc2c1)n1ccnc1	49.0
O=C(Nc1ccccc1)c1ccc2[nH]cnc2n1	0.0